## Conformers, computed (isolated molecules, atoms numbered as in the SMILES, hydrogens last, machine-learned potential, ±0.1 kcal/mol)

### CC(C)C1CCN(O)CC1

| conformer | shape | relative energy (kcal/mol) |
| --- | --- | --- |
| 1 | C1-C2-C4-C5 -57°; C6-N7-O8-H23 -122°; C2 on C4 equatorial; O8 on N7 equatorial | 0.00 |
| 2 | C1-C2-C4-C5 -169°; C6-N7-O8-H23 -121°; C2 on C4 equatorial; O8 on N7 equatorial | 0.38 |
| 3 | C1-C2-C4-C5 -179°; C6-N7-O8-H23 116° | 6.52 |

### C=CCCO[C@H]1CNCCCN1

| conformer | shape | relative energy (kcal/mol) |
| --- | --- | --- |
| 1 | C1-C2-C3-C4 -119°; C2-C3-C4-O5 -63°; C3-C4-O5-C6 178°; C4-O5-C6-C7 168° | 0.00 |
| 2 | C1-C2-C3-C4 -5°; C2-C3-C4-O5 70°; C3-C4-O5-C6 -170°; C4-O5-C6-C7 168° | 2.45 |
| 3 | C1-C2-C3-C4 -111°; C2-C3-C4-O5 67°; C3-C4-O5-C6 -102°; C4-O5-C6-C7 156° | 2.66 |
| 4 | C1-C2-C3-C4 -121°; C2-C3-C4-O5 -62°; C3-C4-O5-C6 172°; C4-O5-C6-C7 70° | 2.88 |
| 5 | C1-C2-C3-C4 119°; C2-C3-C4-O5 176°; C3-C4-O5-C6 169°; C4-O5-C6-C7 69° | 3.01 |

### CO[C@H]1CN(CN)CCO1

| conformer | shape | relative energy (kcal/mol) |
| --- | --- | --- |
| 1 | C1-O2-C3-C4 174°; C4-N5-C6-N7 -169°; N5-C6-N7-H19 -71°; O2 on C3 equatorial; C6 on N5 equatorial | 0.00 |
| 2 | C1-O2-C3-C4 174°; C4-N5-C6-N7 -171°; N5-C6-N7-H19 -170°; O2 on C3 equatorial; C6 on N5 equatorial | 0.27 |
| 3 | C1-O2-C3-C4 174°; C4-N5-C6-N7 67°; N5-C6-N7-H19 66°; O2 on C3 equatorial; C6 on N5 axial | 3.94 |
| 4 | C1-O2-C3-C4 93°; C4-N5-C6-N7 -170°; N5-C6-N7-H19 -170°; O2 on C3 equatorial; C6 on N5 equatorial | 4.09 |
| 5 | C1-O2-C3-C4 88°; C4-N5-C6-N7 -67°; N5-C6-N7-H19 -71°; O2 on C3 equatorial; C6 on N5 equatorial | 4.10 |

### O=C(O)[C@H](c1ccccc1)C(F)(F)F

| conformer | shape | relative energy (kcal/mol) |
| --- | --- | --- |
| 1 | O1-C2-O3-H15 -1°; O1-C2-C4-C5 86°; C2-C4-C5-C6 132°; C2-C4-C11-F12 68° | 0.00 |
| 2 | O1-C2-O3-H15 0°; O1-C2-C4-C5 -99°; C2-C4-C5-C6 -58°; C2-C4-C11-F12 -167° | 0.76 |
| 3 | O1-C2-O3-H15 -172°; O1-C2-C4-C5 136°; C2-C4-C5-C6 -53°; C2-C4-C11-F12 -180° | 4.56 |
| 4 | O1-C2-O3-H15 176°; O1-C2-C4-C5 -1°; C2-C4-C5-C6 -56°; C2-C4-C11-F12 -65° | 5.21 |

### CP(C)/C=C\[C@H](O)C#N

| conformer | shape | relative energy (kcal/mol) |
| --- | --- | --- |
| 1 | C1-P2-C4-C5 -150°; C4-C5-C6-O7 54°; C5-C6-O7-H19 -60° | 0.00 |
| 2 | C1-P2-C4-C5 158°; C4-C5-C6-O7 -148°; C5-C6-O7-H19 179° | 0.69 |
| 3 | C1-P2-C4-C5 156°; C4-C5-C6-O7 -145°; C5-C6-O7-H19 179° | 0.70 |
| 4 | C1-P2-C4-C5 142°; C4-C5-C6-O7 -122°; C5-C6-O7-H19 61° | 1.26 |

### C=CC(=O)OCc1ccc(OC)cc1

| conformer | shape | relative energy (kcal/mol) |
| --- | --- | --- |
| 1 | C1-C2-C3-O4 0°; C2-C3-O5-C6 -178°; C3-O5-C6-C7 86°; O5-C6-C7-C8 -95°; C9-C10-O11-C12 0° | 0.00 |
| 2 | C1-C2-C3-O4 0°; C2-C3-O5-C6 179°; C3-O5-C6-C7 -87°; O5-C6-C7-C8 92°; C9-C10-O11-C12 -179° | 0.13 |
| 3 | C1-C2-C3-O4 176°; C2-C3-O5-C6 177°; C3-O5-C6-C7 -86°; O5-C6-C7-C8 -86°; C9-C10-O11-C12 1° | 0.65 |
| 4 | C1-C2-C3-O4 -1°; C2-C3-O5-C6 -180°; C3-O5-C6-C7 179°; O5-C6-C7-C8 81°; C9-C10-O11-C12 -180° | 0.69 |
| 5 | C1-C2-C3-O4 0°; C2-C3-O5-C6 -179°; C3-O5-C6-C7 179°; O5-C6-C7-C8 -70°; C9-C10-O11-C12 -179° | 0.71 |